Calculated conformers of C=C(C)/C=C/C=C\C=C\CCl (isolated molecules, atoms numbered as in the SMILES, hydrogens last, machine-learned potential, ±0.4 kJ/mol)

| conformer | shape | energy above the lowest (kJ/mol) |
| --- | --- | --- |
| 1 | C1-C2-C4-C5 180°; C4-C5-C6-C7 -180°; C6-C7-C8-C9 178°; C8-C9-C10-Cl11 -117° | 0.00 |
| 2 | C1-C2-C4-C5 180°; C4-C5-C6-C7 180°; C6-C7-C8-C9 -180°; C8-C9-C10-Cl11 0° | 2.56 |
| 3 | C1-C2-C4-C5 -180°; C4-C5-C6-C7 175°; C6-C7-C8-C9 -39°; C8-C9-C10-Cl11 117° | 13.00 |
| 4 | C1-C2-C4-C5 33°; C4-C5-C6-C7 -179°; C6-C7-C8-C9 180°; C8-C9-C10-Cl11 -118° | 13.16 |
| 5 | C1-C2-C4-C5 -33°; C4-C5-C6-C7 180°; C6-C7-C8-C9 179°; C8-C9-C10-Cl11 -116° | 13.17 |